# Bond lengths and angles, computed (gas phase, atoms numbered as in the SMILES, hydrogens last)

## C[C@@H](CO)OC1CCCC1

bond,length (Å)
C1-C2,1.516
C2-C3,1.514
C3-O4,1.412
C2-O5,1.424
O5-C6,1.426
C6-C7,1.526
C7-C8,1.542
C8-C9,1.548
C9-C10,1.534
C10-C6,1.518

angle,value (degrees)
C1-C2-C3,112.2
C1-C2-O5,111.0
C3-C2-O5,105.4
C2-C3-O4,111.2
C2-O5-C6,114.3
O5-C6-C7,111.0
O5-C6-C10,106.9
C7-C6-C10,102.8
C6-C7-C8,104.5
C7-C8-C9,105.9
C8-C9-C10,105.2
C9-C10-C6,103.6

## C#CCSC(=O)C[SiH3]

bond,length (Å)
C1#C2,1.204
C2-C3,1.455
C3-S4,1.812
S4-C5,1.783
C5=O6,1.206
C5-C7,1.497
C7-Si8,1.889

angle,value (degrees)
C1-C2-C3,179.6
C2-C3-S4,112.8
C3-S4-C5,98.7
S4-C5-O6,123.0
S4-C5-C7,112.8
O6-C5-C7,124.2
C5-C7-Si8,110.7

## C=C[C@@H](CC(=O)O)C[C@H](C=C)C(N)=O

bond,length (Å)
C1=C2,1.332
C2-C3,1.500
C3-C4,1.536
C4-C5,1.502
C5=O6,1.203
C5-O7,1.351
C3-C8,1.531
C8-C9,1.530
C9-C10,1.501
C10=C11,1.332
C9-C12,1.524
C12-N13,1.356
C12=O14,1.216

angle,value (degrees)
C1-C2-C3,124.4
C2-C3-C4,110.4
C2-C3-C8,111.4
C4-C3-C8,109.0
C3-C4-C5,112.4
C4-C5-O6,125.9
C4-C5-O7,111.7
O6-C5-O7,122.4
C3-C8-C9,113.2
C8-C9-C10,110.9
C8-C9-C12,109.1
C10-C9-C12,108.4
C9-C10-C11,124.0
C9-C12-N13,115.6

## CC(C)[C@@H]1CCN(C)C1

bond,length (Å)
C1-C2,1.525
C2-C3,1.524
C2-C4,1.526
C4-C5,1.550
C5-C6,1.531
C6-N7,1.456
N7-C8,1.445
N7-C9,1.453
C9-C4,1.529

angle,value (degrees)
C1-C2-C3,110.0
C1-C2-C4,111.3
C3-C2-C4,110.9
C2-C4-C5,114.2
C2-C4-C9,114.2
C5-C4-C9,103.0
C4-C5-C6,104.7
C5-C6-N7,103.9
C6-N7-C8,113.0
C6-N7-C9,103.5
C8-N7-C9,113.1
N7-C9-C4,103.8

## NNC1NCCCN1

bond,length (Å)
N1-N2,1.426
N2-C3,1.442
C3-N4,1.450
N4-C5,1.462
C5-C6,1.521
C6-C7,1.525
C7-N8,1.464
N8-C3,1.455

angle,value (degrees)
N1-N2-C3,113.4
N2-C3-N4,107.2
N2-C3-N8,112.9
N4-C3-N8,110.9
C3-N4-C5,111.2
N4-C5-C6,109.4
C5-C6-C7,109.7
C6-C7-N8,112.0
C7-N8-C3,110.5

## C[C@@H](c1ccoc1)c1cc(C=O)c(C(F)F)cc1S(N)(=O)=O

bond,length (Å)
C1-C2,1.529
C2-C3,1.500
C3:C4,1.438
C4:C5,1.353
C5:O6,1.358
O6:C7,1.361
C2-C8,1.518
C8:C9,1.395
C9:C10,1.390
C10-C11,1.484
C11=O12,1.208
C10:C13,1.403
C13-C14,1.508
C14-F15,1.358
C14-F16,1.360
C13:C17,1.385
C17:C18,1.396
C18-S19,1.775
S19-N20,1.646
S19=O21,1.426
S19=O22,1.428
C7:C3,1.357
C18:C8,1.398

angle,value (degrees)
C1-C2-C3,112.5
C1-C2-C8,109.6
C3-C2-C8,110.6
C2-C3-C4,126.3
C2-C3-C7,128.2
C4-C3-C7,105.5
C3-C4-C5,106.3
C4-C5-O6,110.7
C5-O6-C7,106.5
O6-C7-C3,111.0
C2-C8-C9,118.7
C2-C8-C18,124.8
C9-C8-C18,116.4
C8-C9-C10,122.7